# Torsional profiles of CC(=N)c1ccc(F)cc1, calculated (gas phase, the rest relaxed at each angle, atoms numbered as in the SMILES, hydrogens last, ±0.4 kJ/mol)

{"c1_c2_c4_c5_angle_degrees": 0, "relative_energy_kj_per_mol": 1.2}
{"c1_c2_c4_c5_angle_degrees": 60, "relative_energy_kj_per_mol": 4.0}
{"c1_c2_c4_c5_angle_degrees": 120, "relative_energy_kj_per_mol": 4.1}
{"c1_c2_c4_c5_angle_degrees": 180, "relative_energy_kj_per_mol": 1.2}
{"c1_c2_c4_c5_angle_degrees": 240, "relative_energy_kj_per_mol": 4.1}
{"c1_c2_c4_c5_angle_degrees": 300, "relative_energy_kj_per_mol": 4.0}